Isomers, computed (isolated molecules, 298.15 K)

C11H9F3N2O (±0.7 kcal/mol)

isomer,relative enthalpy (kcal/mol)
CCc1ccc2c(OC(F)(F)F)nncc2c1,34.3
Cc1ccc(-c2cc(OC(F)(F)F)n[nH]2)cc1,28.1
CC(=O)Nc1cccc2cc(C(F)(F)F)[nH]c12,0.0
FC(F)(F)c1ocnc1CNc1ccccc1,35.4
C#CCNC(=O)Nc1ccc(C(F)(F)F)cc1,45.4

C5H5NO (±0.17 kcal/mol)

isomer,relative enthalpy (kcal/mol)
C=C(O)/C=C\C#N,1.6
C=C(O)/C=C/C#N,0.0

C13H15N7S (±0.3 kcal/mol)

isomer,relative enthalpy (kcal/mol)
N#C[C@H]1CNC[C@@H]1Nc1nccn1CSc1ccnnc1,0.6
N#C[C@H]1CNC[C@H]1Nc1nccn1CSc1ccnnc1,0.0